Electron affinities of radicals (calculated, gas phase, 298.15 K, machine-learned potential, ±0.5 kcal/mol):

radical                  anion                     electron affinity (kcal/mol)
N#C[C](O)CCCl            N#C[C-](O)CCCl            33.4
N#CC([O])CCCl            N#CC([O-])CCCl            73.1
CC(C)(C)CP([O])(=O)O     CC(C)(C)CP(=O)([O-])O     97.1
O=C([CH]F)c1cccc(S)c1    O=C([CH-]F)c1cccc(S)c1    50.1
O=C(CF)c1cccc([S])c1     O=C(CF)c1cccc([S-])c1     65.4
CC[CH]C(=O)N(C)Cc1ccco1  CC[CH-]C(=O)N(C)Cc1ccco1  38.1